Geometry, computed (gas phase, Å, at the energy minimum)

31
C12H14O5
C -1.71 1.27 -1.91
H -2.23 2.20 -2.08
H -2.02 1.34 0.20
C 1.68 -0.12 1.50
C -0.49 -0.64 -2.73
C 2.08 -1.18 3.73
C 2.45 -0.05 2.80
H 2.50 -1.92 5.38
O 2.82 -1.19 4.84
C -1.59 0.78 -0.62
C -1.16 0.56 -2.98
H 1.99 0.71 0.85
H 2.24 0.88 3.33
H -1.72 -0.81 1.59
C -1.87 2.17 -4.55
H 0.13 -2.05 -1.25
C 0.20 0.06 1.76
C -0.37 -1.12 -1.43
O -0.29 -2.22 1.06
C -0.93 -0.42 -0.37
O 1.21 -1.99 3.53
H 0.06 -2.40 1.94
O -1.22 0.95 -4.28
C -0.77 -0.90 1.06
H 3.53 -0.08 2.65
H -1.81 2.31 -5.63
O -0.21 0.94 2.48
H -1.37 3.00 -4.05
H -0.08 -1.18 -3.57
H -2.92 2.14 -4.24
H 1.87 -1.05 0.97
SMILES: COc1ccc([C@@H](O)C(=O)CCC(=O)O)cc1

22
C7H14O
H -2.65 -1.88 0.74
C 1.57 -0.34 -0.68
C 0.66 0.18 0.44
H -1.76 -0.97 -2.49
C 0.40 1.68 0.26
H 1.63 -1.06 1.94
H -0.10 1.89 -0.68
H 0.81 0.36 2.60
H 1.11 -0.23 -1.66
H -0.79 -1.13 1.47
C -1.69 -0.16 -1.75
H 2.35 0.54 1.76
C -1.60 -0.75 -0.38
C -0.63 -0.61 0.53
H 1.79 -1.40 -0.53
C 1.41 -0.01 1.77
H 2.51 0.21 -0.69
H -2.60 0.43 -1.84
H -0.84 0.46 -1.99
H -0.22 2.06 1.07
O -2.72 -1.51 -0.14
H 1.35 2.23 0.27
SMILES: C/C(O)=C\C(C)(C)C

17
C6H5F3O3
H -0.68 -1.56 0.50
C 1.35 -1.30 1.09
H -0.11 1.93 -1.38
C 0.49 1.17 -0.89
C -1.67 0.82 0.36
F -2.25 0.25 1.41
H 0.22 1.02 1.27
C 0.15 -0.89 0.26
F -2.25 0.32 -0.74
H 1.64 -2.36 0.99
F -1.95 2.13 0.40
C 0.51 -1.10 -1.21
H 1.47 1.58 -0.65
O 0.66 0.09 -1.81
O 0.68 -2.15 -1.76
C -0.18 0.59 0.36
O 1.95 -0.54 1.80
SMILES: O=C[C@@H]1C(=O)OC[C@H]1C(F)(F)F

25
C9H13NOSi
H 1.91 -1.30 -1.57
H 0.95 -2.52 -0.74
C -2.86 0.42 -2.71
C 2.56 0.78 0.89
H 2.75 1.30 -0.05
H 0.09 -2.08 2.23
H -0.50 1.65 1.83
C -0.94 1.36 0.88
C 0.89 -1.34 2.32
C -2.14 0.71 -1.45
H -3.54 2.24 -0.85
C -0.35 0.35 0.11
H 0.58 -0.61 3.07
H -0.60 -0.73 -1.76
C -0.98 0.03 -1.09
H 1.78 -1.85 2.69
C -2.63 1.69 -0.60
Si 1.23 -0.51 0.68
H -3.76 1.02 -2.89
H 3.50 0.32 1.22
H 2.63 -2.28 -0.29
C 1.72 -1.77 -0.60
H 2.28 1.52 1.64
O -2.50 -0.42 -3.51
N -2.05 2.02 0.56
SMILES: C[Si](C)(C)c1cncc(C=O)c1

35
C10H15Cl2N3O5
Cl 1.08 1.34 -4.03
C 0.70 2.41 0.71
C 2.36 -1.00 -0.04
C -1.75 -2.86 0.33
C 0.40 0.37 -0.78
H 3.38 -1.29 -0.31
C -1.24 0.82 0.88
C 0.27 0.96 0.64
H 2.40 0.69 -1.39
H -1.77 1.69 0.51
H -1.08 -2.91 -0.53
N 2.40 -0.29 1.23
H 0.50 -0.81 1.83
C 1.76 -0.16 -1.17
N -2.88 -1.37 1.82
H -2.65 -1.97 2.61
H 1.13 0.64 2.60
O -2.31 -3.82 0.81
N -1.88 -1.59 0.86
O 0.01 3.32 1.07
H -3.75 -1.73 1.45
H -1.49 0.67 1.92
Cl -3.05 -0.09 -1.00
O -0.09 1.39 -1.64
H 3.00 0.52 1.16
H 1.66 -0.75 -2.08
H -1.12 1.68 -3.32
C -1.59 -0.43 0.06
H -0.59 -0.01 -3.06
H 1.78 -1.91 0.10
H 2.18 3.51 0.45
C -0.33 1.04 -2.96
C 1.07 0.10 1.65
O 2.00 2.57 0.38
O -0.51 -0.72 -0.76
SMILES: NN(C=O)[C@@]1(Cl)C[C@@]2(C(=O)O)CNCC[C@@]2(OCCl)O1

35
C10H15Cl2N3O5
H -2.04 2.36 3.17
N -1.14 2.04 2.82
H 0.73 1.60 1.00
O -1.20 -0.50 0.29
H -0.56 1.89 3.65
H -0.17 -2.19 1.62
H 2.04 1.64 -1.96
H 2.35 -1.99 -1.16
C 0.85 -1.82 1.64
N -1.33 0.78 2.22
H 1.68 -2.43 -2.72
H 1.13 -1.47 2.63
C 0.35 0.70 -0.93
H 0.10 -2.77 -0.74
C -1.26 0.81 0.79
O -1.24 0.26 -2.76
H -2.41 -0.99 2.24
C 0.07 -0.66 -0.31
Cl 1.91 -3.23 1.31
H -0.59 -1.74 -2.01
C 1.60 -1.71 -1.91
C -0.05 1.59 0.25
H -0.31 2.61 -0.02
C -2.15 -0.13 2.86
O -2.50 0.01 4.01
O 1.04 -0.78 0.74
O -0.44 2.32 -2.45
H 1.45 -0.20 -3.27
C -0.55 1.01 -2.12
C 0.20 -1.82 -1.27
H 2.48 0.54 -0.64
H -1.01 2.45 -3.21
N 1.97 -0.40 -2.43
Cl -2.80 1.54 0.14
C 1.80 0.69 -1.47
SMILES: NN(C=O)[C@@]1(Cl)C[C@@]2(C(=O)O)CNCC[C@]2(OCCl)O1